A distorted molecule, computed positions (Å) and forces (eV/Å, ±0.009). Atoms in the order of the SMILES, hydrogens last

## CC(=O)Oc1nccc(C(F)F)n1

Energy above the relaxed shape: 1.469 eV

19
positions, forces
C -2.468 2.902 0.200 0.019 0.007 0.020
C -1.887 1.526 0.169 -0.067 -0.029 0.048
O -2.338 0.538 0.672 0.037 0.032 -0.027
O -0.713 1.522 -0.539 0.056 -0.045 -0.021
C -0.088 0.302 -0.607 -0.053 0.026 0.112
N -0.358 -0.425 -1.676 0.057 -0.011 -0.001
C 0.283 -1.593 -1.745 -0.081 -0.013 -0.032
C 1.169 -2.016 -0.766 0.058 -0.096 0.061
C 1.362 -1.146 0.294 0.959 0.258 -0.098
C 2.325 -1.445 1.413 1.980 -0.156 -0.864
F 2.461 -2.783 1.569 0.531 1.339 -0.242
F 3.915 -0.805 0.999 -4.387 -1.757 1.118
N 0.736 0.024 0.390 0.011 0.055 0.038
H -1.772 3.573 0.700 -0.007 -0.004 -0.009
H -3.413 2.880 0.729 -0.003 -0.002 -0.003
H -2.606 3.264 -0.816 -0.002 0.000 -0.008
H 0.074 -2.202 -2.614 0.012 0.005 0.013
H 1.677 -2.965 -0.821 0.024 0.015 -0.019
H 2.004 -1.002 2.353 0.857 0.375 -0.084